## Conformers of COCC[C@@](O)(C#N)[N+](=O)[O-] (computed, gas phase, atoms numbered as in the SMILES, hydrogens last, from a machine-learned potential, ±0.004 eV)

conformer	shape	relative energy (eV)
1	C1-O2-C3-C4 174°; O2-C3-C4-C5 -58°; C3-C4-C5-O6 63°; C4-C5-O6-H19 -37°; C4-C5-N9-O10 103°; hydrogen bond O6-H···O2 1.83 Å	0.000
2	C1-O2-C3-C4 -175°; O2-C3-C4-C5 60°; C3-C4-C5-O6 48°; C4-C5-O6-H19 -144°; C4-C5-N9-O10 -50°; hydrogen bond O6-H···O11 1.95 Å	0.098
3	C1-O2-C3-C4 -175°; O2-C3-C4-C5 67°; C3-C4-C5-O6 -56°; C4-C5-O6-H19 15°; C4-C5-N9-O10 -82°; hydrogen bond O6-H···O2 1.83 Å	0.100
4	C1-O2-C3-C4 82°; O2-C3-C4-C5 58°; C3-C4-C5-O6 50°; C4-C5-O6-H19 -145°; C4-C5-N9-O10 135°; hydrogen bond O6-H···O10 1.97 Å	0.127
5	C1-O2-C3-C4 175°; O2-C3-C4-C5 -64°; C3-C4-C5-O6 -53°; C4-C5-O6-H19 -159°; C4-C5-N9-O10 -41°	0.160